Computed conformers (gas phase, atoms numbered as in the SMILES, hydrogens last, from a machine-learned potential, ±0.1 kcal/mol):

C=C[C@H]1N[C@@H]1CO:

conformer: shape, relative energy (kcal/mol)
- 1: C1-C2-C3-N4 -96°; N4-C5-C6-O7 -33°; C5-C6-O7-H16 42°; hydrogen bond O7-H···N4 2.17 Å, 0.00
- 2: C1-C2-C3-N4 11°; N4-C5-C6-O7 71°; C5-C6-O7-H16 -56°, 0.26
- 3: C1-C2-C3-N4 -94°; N4-C5-C6-O7 72°; C5-C6-O7-H16 -57°, 0.82
- 4: C1-C2-C3-N4 -98°; N4-C5-C6-O7 -159°; C5-C6-O7-H16 60°, 2.25

C=C[C@H]1N[C@@H]1Cc1ccccc1:

- 1: C1-C2-C3-N4 8°; N4-C5-C6-C7 82°; C5-C6-C7-C8 101°, 0.00
- 2: C1-C2-C3-N4 148°; N4-C5-C6-C7 -166°; C5-C6-C7-C8 65°, 0.20
- 3: C1-C2-C3-N4 10°; N4-C5-C6-C7 -156°; C5-C6-C7-C8 91°, 0.34
- 4: C1-C2-C3-N4 -94°; N4-C5-C6-C7 83°; C5-C6-C7-C8 -69°, 0.70
- 5: C1-C2-C3-N4 -100°; N4-C5-C6-C7 -157°; C5-C6-C7-C8 -79°, 0.98

C=C[C@H]1N[C@H]1N(C)C:

- 1: C1-C2-C3-N4 136°; N4-C5-N6-C7 -82°, 0.00
- 2: C1-C2-C3-N4 147°; N4-C5-N6-C7 160°, 0.31

C=C[C@H]1N[C@@H]1N(C)C:

- 1: C1-C2-C3-N4 148°; N4-C5-N6-C7 83°, 0.00
- 2: C1-C2-C3-N4 6°; N4-C5-N6-C7 -160°, 1.26
- 3: C1-C2-C3-N4 9°; N4-C5-N6-C7 78°, 2.05
- 4: C1-C2-C3-N4 -100°; N4-C5-N6-C7 75°, 2.87
- 5: C1-C2-C3-N4 -100°; N4-C5-N6-C7 -40°, 3.59

C=C[C@H]1N[C@H]1S(C)(=O)=O:

- 1: C1-C2-C3-N4 144°; N4-C5-S6-C7 137°, 0.00
- 2: C1-C2-C3-N4 25°; N4-C5-S6-C7 4°, 2.66
- 3: C1-C2-C3-N4 23°; N4-C5-S6-C7 -102°, 2.83
- 4: C1-C2-C3-N4 -143°; N4-C5-S6-C7 -93°, 3.59
- 5: C1-C2-C3-N4 -127°; N4-C5-S6-C7 23°, 3.64

C=C[C@H]1N[C@@H]1S(C)(=O)=O:

- 1: C1-C2-C3-N4 151°; N4-C5-S6-C7 84°, 0.00
- 2: C1-C2-C3-N4 8°; N4-C5-S6-C7 85°, 0.15
- 3: C1-C2-C3-N4 150°; N4-C5-S6-C7 -144°, 0.42